## Reaction enthalpies from bond strengths, calculated (gas phase, 298.15 K, bond dissociation enthalpies in kcal/mol, from a machine-learned potential, ±0.5 kcal/mol)

C=CC=C(F)C=O + O -> C=CO + C=C(F)C=O; broken C-C in C=CC=C(F)C=O 120.8, O-H in O 118.6; formed C-O in C=CO 109.7, C-H in C=C(F)C=O 115.4; ΔH 239.4 - 225.1 = 14.3 kcal/mol